Acidities (calculated, isolated molecules, 298.15 K, machine-learned potential, ±0.5 kcal/mol):

**CC(=O)c1cccc(OCCN)c1**

| ion formed | atom | deprotonation enthalpy (kcal/mol) |
| --- | --- | --- |
| [CH2-]C(=O)c1cccc(OCCN)c1 | C | 360.7 |
| CC(=O)c1cccc(OCC[NH-])c1 | N | 380.5 |

**C#CCC1C=CC(CC(C)=O)C=C1**

| ion formed | atom | deprotonation enthalpy (kcal/mol) |
| --- | --- | --- |
| C#CCC1C=CC([CH-]C(C)=O)C=C1 | C | 359.4 |
| C#CCC1C=CC(CC([CH2-])=O)C=C1 | C | 361.9 |
| [C-]#CCC1C=CC(CC(C)=O)C=C1 | C | 370.8 |

**CP(C)c1ccc(F)[nH]1**

| ion formed | atom | deprotonation enthalpy (kcal/mol) |
| --- | --- | --- |
| CP(C)c1ccc(F)[n-]1 | N | 340.3 |

**O=C(C=CCCl)CCO**

| ion formed | atom | deprotonation enthalpy (kcal/mol) |
| --- | --- | --- |
| O=C(C=CCCl)[CH-]CO | C | 347.5 |
| O=C(C=CCCl)CC[O-] | O | 363.5 |

**C#CCNS(=O)(=O)c1cccc(S(C)(=O)=O)c1**

| ion formed | atom | deprotonation enthalpy (kcal/mol) |
| --- | --- | --- |
| C#CC[N-]S(=O)(=O)c1cccc(S(C)(=O)=O)c1 | N | 331.5 |
| C#CCNS(=O)(=O)c1cccc(S([CH2-])(=O)=O)c1 | C | 353.8 |
| [C-]#CCNS(=O)(=O)c1cccc(S(C)(=O)=O)c1 | C | 359.2 |

**COC(=O)CCOS(C)(=O)=O**

| ion formed | atom | deprotonation enthalpy (kcal/mol) |
| --- | --- | --- |
| [CH2-]S(=O)(=O)OCCC(=O)OC | C | 362.4 |

**NCc1ccc(ON=O)cc1**

| ion formed | atom | deprotonation enthalpy (kcal/mol) |
| --- | --- | --- |
| [NH-]Cc1ccc(ON=O)cc1 | N | 386.4 |

**NC(O)C=CC=O**

| ion formed | atom | deprotonation enthalpy (kcal/mol) |
| --- | --- | --- |
| NC([O-])C=CC=O | O | 355.9 |
| [NH-]C(O)C=CC=O | N | 366.9 |

**CNC1CC(O)C1**

| ion formed | atom | deprotonation enthalpy (kcal/mol) |
| --- | --- | --- |
| CNC1CC([O-])C1 | O | 370.4 |
| C[N-]C1CC(O)C1 | N | 378.9 |

**C#CCCC(O)C#N**

| ion formed | atom | deprotonation enthalpy (kcal/mol) |
| --- | --- | --- |
| C#CCCC([O-])C#N | O | 351.2 |
| [C-]#CCCC(O)C#N | C | 363.4 |
| C#CCC[C-](O)C#N | C | 370.8 |

**CCc1ccc(OC(C)=O)nn1**

| ion formed | atom | deprotonation enthalpy (kcal/mol) |
| --- | --- | --- |
| [CH2-]C(=O)Oc1ccc(CC)nn1 | C | 355.8 |